A distorted molecule: computed positions (pm) and forces (nN, ±0.014); atoms in the order of the SMILES, hydrogens last

COC(=O)[C@@H]1C=C[C@@H](CCO)C=C1

Energy above the relaxed shape: 264 zJ

27
positions, forces
C 197.2 -300.5 -284.8 -2.782 0.078 0.662
O 163.6 -171.7 -220.9 2.406 -1.675 -8.258
C 132.8 -183.5 -102.3 -0.581 -6.383 11.990
O 128.3 -291.2 -35.6 0.062 3.388 -3.376
C 109.7 -57.9 -33.2 -3.291 6.477 -0.837
C 87.1 -57.2 115.6 -0.071 -2.046 -1.691
C -25.9 -18.5 172.5 -2.450 0.129 2.085
C -150.9 37.9 100.6 2.675 1.368 1.113
C -189.0 173.6 161.7 -1.811 -2.711 4.275
C -88.8 277.3 161.2 7.511 1.373 -1.643
O -67.5 336.0 29.6 0.805 -2.743 -0.716
C -128.6 55.5 -43.9 6.755 -4.042 -2.663
C -12.5 7.5 -109.5 -3.708 1.438 7.461
H 222.3 -271.6 -382.4 0.595 0.444 -2.126
H 106.9 -366.6 -286.5 1.439 1.039 0.346
H 279.6 -348.5 -236.3 0.380 -0.137 0.761
H 191.5 14.8 -51.2 0.020 -1.001 -0.408
H 164.8 -109.4 168.4 0.191 0.295 0.844
H -38.5 -29.8 284.6 0.414 0.354 -2.300
H -233.9 -28.8 112.1 -0.813 -0.807 0.560
H -212.1 159.8 271.8 0.182 -0.400 -1.538
H -280.7 209.3 121.2 -1.163 0.533 -1.004
H -109.1 361.0 222.1 -1.297 1.333 1.124
H 18.7 243.8 204.5 -3.716 0.299 -1.560
H -35.7 261.1 -29.2 -0.927 2.240 1.680
H -206.1 92.3 -104.5 -1.471 0.937 -1.006
H -9.8 18.2 -211.3 0.646 0.215 -3.772